Bond lengths and angles (calculated, gas phase, atoms numbered as in the SMILES, hydrogens last)

NC(=O)CN=C=O:

| bond | length (Å) |
| --- | --- |
| N1-C2 | 1.349 |
| C2=O3 | 1.214 |
| C2-C4 | 1.519 |
| C4-N5 | 1.447 |
| N5=C6 | 1.207 |
| C6=O7 | 1.167 |

| angle | value (degrees) |
| --- | --- |
| N1-C2-O3 | 124.5 |
| N1-C2-C4 | 116.1 |
| O3-C2-C4 | 119.4 |
| C2-C4-N5 | 112.8 |
| C4-N5-C6 | 133.4 |
| N5-C6-O7 | 173.4 |

O=C=NCOC(F)(F)F:

| bond | length (Å) |
| --- | --- |
| O1=C2 | 1.164 |
| C2=N3 | 1.209 |
| N3-C4 | 1.429 |
| C4-O5 | 1.426 |
| O5-C6 | 1.347 |
| C6-F7 | 1.336 |
| C6-F8 | 1.316 |
| C6-F9 | 1.335 |

| angle | value (degrees) |
| --- | --- |
| O1-C2-N3 | 173.7 |
| C2-N3-C4 | 130.9 |
| N3-C4-O5 | 113.0 |
| C4-O5-C6 | 115.4 |
| O5-C6-F7 | 112.0 |
| O5-C6-F8 | 108.1 |
| O5-C6-F9 | 112.4 |
| F7-C6-F8 | 108.6 |
| F7-C6-F9 | 106.7 |
| F8-C6-F9 | 108.9 |

O=C=NCOc1ccccc1:

| bond | length (Å) |
| --- | --- |
| O1=C2 | 1.166 |
| C2=N3 | 1.210 |
| N3-C4 | 1.444 |
| C4-O5 | 1.399 |
| O5-C6 | 1.374 |
| C6:C7 | 1.390 |
| C7:C8 | 1.394 |
| C8:C9 | 1.387 |
| C9:C10 | 1.393 |
| C10:C11 | 1.385 |
| C11:C6 | 1.393 |

| angle | value (degrees) |
| --- | --- |
| O1-C2-N3 | 173.4 |
| C2-N3-C4 | 130.5 |
| N3-C4-O5 | 113.8 |
| C4-O5-C6 | 117.6 |
| O5-C6-C7 | 124.2 |
| O5-C6-C11 | 115.2 |
| C7-C6-C11 | 120.6 |
| C6-C7-C8 | 119.0 |
| C7-C8-C9 | 120.9 |
| C8-C9-C10 | 119.3 |
| C9-C10-C11 | 120.4 |
| C10-C11-C6 | 119.7 |